**Computed conformers (isolated molecules, atoms numbered as in the SMILES, hydrogens last, machine-learned potential, ±0.004 eV)**

CO/C=C(/O)COc1ccccc1:

conformer: shape, energy above the lowest (eV)
- 1: C1-O2-C3-C4 148°; C3-C4-O5-H18 151°; C3-C4-C6-O7 -130°; C4-C6-O7-C8 78°; C6-O7-C8-C9 2°, 0.000
- 2: C1-O2-C3-C4 -144°; C3-C4-O5-H18 152°; C3-C4-C6-O7 -131°; C4-C6-O7-C8 77°; C6-O7-C8-C9 1°, 0.008
- 3: C1-O2-C3-C4 -150°; C3-C4-O5-H18 151°; C3-C4-C6-O7 -130°; C4-C6-O7-C8 76°; C6-O7-C8-C9 3°, 0.008
- 4: C1-O2-C3-C4 -141°; C3-C4-O5-H18 -152°; C3-C4-C6-O7 137°; C4-C6-O7-C8 175°; C6-O7-C8-C9 -177°, 0.023
- 5: C1-O2-C3-C4 -143°; C3-C4-O5-H18 -153°; C3-C4-C6-O7 138°; C4-C6-O7-C8 173°; C6-O7-C8-C9 -175°, 0.023

CO/C=C(\O)COc1ccccc1:

- 1: C1-O2-C3-C4 143°; C3-C4-O5-H18 2°; C3-C4-C6-O7 13°; C4-C6-O7-C8 78°; C6-O7-C8-C9 176°, 0.000
- 2: C1-O2-C3-C4 147°; C3-C4-O5-H18 2°; C3-C4-C6-O7 15°; C4-C6-O7-C8 78°; C6-O7-C8-C9 -2°, 0.001
- 3: C1-O2-C3-C4 -146°; C3-C4-O5-H18 0°; C3-C4-C6-O7 -3°; C4-C6-O7-C8 -180°; C6-O7-C8-C9 0°, 0.013
- 4: C1-O2-C3-C4 -152°; C3-C4-O5-H18 3°; C3-C4-C6-O7 -114°; C4-C6-O7-C8 -177°; C6-O7-C8-C9 -3°, 0.018

NNCOc1cnc[nH]1:

- 1: H10-N1-N2-C3 91°; N1-N2-C3-O4 -59°; N2-C3-O4-C5 111°; C3-O4-C5-C6 129°, 0.000
- 2: H10-N1-N2-C3 -86°; N1-N2-C3-O4 -56°; N2-C3-O4-C5 -75°; C3-O4-C5-C6 -5°, 0.017
- 3: H10-N1-N2-C3 32°; N1-N2-C3-O4 -58°; N2-C3-O4-C5 175°; C3-O4-C5-C6 1°, 0.029
- 4: H10-N1-N2-C3 -157°; N1-N2-C3-O4 -66°; N2-C3-O4-C5 180°; C3-O4-C5-C6 -1°, 0.048
- 5: H10-N1-N2-C3 -157°; N1-N2-C3-O4 -69°; N2-C3-O4-C5 101°; C3-O4-C5-C6 -25°, 0.074

N#CCNS(=O)(=O)CC=O:

- 1: C2-C3-N4-S5 -73°; C3-N4-S5-O6 -169°; N4-S5-C8-C9 53°; S5-C8-C9-O10 -16°; hydrogen bond N4-H···O10 2.19 Å, 0.000
- 2: C2-C3-N4-S5 -160°; C3-N4-S5-O6 -179°; N4-S5-C8-C9 -61°; S5-C8-C9-O10 82°, 0.127
- 3: C2-C3-N4-S5 85°; C3-N4-S5-O6 172°; N4-S5-C8-C9 -179°; S5-C8-C9-O10 -129°, 0.144
- 4: C2-C3-N4-S5 78°; C3-N4-S5-O6 18°; N4-S5-C8-C9 -66°; S5-C8-C9-O10 -133°, 0.148
- 5: C2-C3-N4-S5 89°; C3-N4-S5-O6 -144°; N4-S5-C8-C9 -67°; S5-C8-C9-O10 98°, 0.150

COC(=O)COCOc1ccccc1:

- 1: C1-O2-C3-O4 0°; O2-C3-C5-O6 -174°; C3-C5-O6-C7 -76°; C5-O6-C7-O8 -63°; O6-C7-O8-C9 -72°, 0.000
- 2: C1-O2-C3-O4 5°; O2-C3-C5-O6 34°; C3-C5-O6-C7 81°; C5-O6-C7-O8 -62°; O6-C7-O8-C9 -77°, 0.007
- 3: C1-O2-C3-O4 0°; O2-C3-C5-O6 161°; C3-C5-O6-C7 -89°; C5-O6-C7-O8 60°; O6-C7-O8-C9 82°, 0.059

NN[C@@H]1C[C@H](Cl)[C@@H]1N:

- 1: H9-N1-N2-C3 36°; N1-N2-C3-C4 177°; C5-C7-N8-H17 55°, 0.000
- 2: H9-N1-N2-C3 87°; N1-N2-C3-C4 171°; C5-C7-N8-H17 78°, 0.012
- 3: H9-N1-N2-C3 39°; N1-N2-C3-C4 -173°; C5-C7-N8-H17 73°, 0.022
- 4: H9-N1-N2-C3 -84°; N1-N2-C3-C4 -64°; C5-C7-N8-H17 176°, 0.029
- 5: H9-N1-N2-C3 157°; N1-N2-C3-C4 -76°; C5-C7-N8-H17 -60°, 0.087